Computed positions (Å) and forces (eV/Å, ±0.009), distorted molecules. Atoms in the order of the SMILES, hydrogens last

C=CCC(=O)OCSC

Energy above the relaxed shape: 0.227 eV

C1: at (-3.482, -0.405, -0.066); force (-1.088, 1.882, 0.972)
C2: at (-2.515, 0.456, -0.412); force (-0.558, -0.635, 0.276)
C3: at (-1.338, 0.037, -1.204); force (1.354, -0.113, 0.343)
C4: at (0.000, 0.434, -0.575); force (-0.714, 1.237, 2.456)
O5: at (0.104, 1.161, 0.426); force (-0.116, -1.273, -2.100)
O6: at (1.030, -0.128, -1.198); force (0.266, 0.394, -0.253)
C7: at (2.343, 0.269, -0.737); force (-0.367, -1.348, 0.584)
S8: at (3.049, -0.956, 0.375); force (0.288, 0.029, -0.480)
C9: at (2.274, -0.523, 1.920); force (-0.880, -0.762, 0.754)
H10: at (-3.465, -1.427, -0.346); force (0.032, -0.765, -0.168)
H11: at (-4.371, -0.023, 0.528); force (1.250, -0.691, -0.854)
H12: at (-2.579, 1.486, -0.104); force (0.065, 0.150, 0.007)
H13: at (-1.306, 0.508, -2.171); force (-0.206, 0.160, -0.630)
H14: at (-1.285, -1.043, -1.360); force (-0.210, 0.077, -0.060)
H15: at (2.954, 0.267, -1.608); force (0.430, 0.111, -0.600)
H16: at (2.320, 1.209, -0.236); force (-0.219, 0.704, 0.126)
H17: at (2.781, -1.142, 2.690); force (-0.353, 0.403, -0.475)
H18: at (1.180, -0.782, 1.910); force (1.105, 0.369, 0.086)
H19: at (2.419, 0.525, 2.155); force (-0.081, 0.070, 0.013)

Bond to hydrogen, length, relaxed length, force on H away from its neighbour:
C1–H10 1.060 1.082 0.783
C1–H11 1.135 1.080 -1.658
C2–H12 1.077 1.082 0.142
C3–H13 1.076 1.093 0.630
C3–H14 1.092 1.090 -0.078
C7–H15 1.064 1.086 0.738
C7–H16 1.065 1.087 0.685
C9–H17 1.110 1.088 -0.715
C9–H18 1.124 1.085 -1.161
C9–H19 1.084 1.087 0.060

C/C(=C\c1ccc(Cl)cc1)Cc1ccccc1

Energy above the relaxed shape: 9.337 eV

C1: at (-0.067, -0.764, 1.519); force (-2.496, 5.574, -1.325)
C2: at (-0.468, -0.781, 0.083); force (-12.016, 4.042, 14.552)
C3: at (0.005, -1.055, -0.921); force (13.023, -5.374, -14.834)
C4: at (1.501, -1.437, -1.028); force (3.080, -2.681, -1.511)
C5: at (2.020, -2.540, -1.922); force (2.950, 4.410, 4.641)
C6: at (3.538, -2.845, -1.865); force (-6.693, -2.999, -4.133)
C7: at (4.325, -2.209, -1.029); force (-3.244, 1.031, -0.470)
Cl8: at (5.862, -2.581, -1.107); force (5.265, -0.701, 0.535)
C9: at (3.765, -1.149, -0.310); force (13.937, -2.089, 1.913)
C10: at (2.614, -0.809, -0.263); force (-14.586, 4.091, 0.297)
C11: at (-2.031, -0.470, -0.131); force (5.551, 4.818, 0.397)
C12: at (-2.229, 0.976, 0.228); force (-3.864, 3.419, 2.850)
C13: at (-1.588, 2.157, -0.244); force (1.650, -3.131, -3.164)
C14: at (-1.896, 3.453, 0.008); force (-4.366, -2.628, 5.238)
C15: at (-2.905, 3.752, 1.155); force (7.568, 7.457, -7.278)
C16: at (-3.414, 2.696, 1.509); force (-9.328, -5.806, 8.916)
C17: at (-3.335, 1.398, 1.174); force (4.181, -6.215, -2.543)
H18: at (-0.840, -1.123, 2.144); force (-0.782, -0.406, 0.553)
H19: at (0.766, -1.265, 1.617); force (4.412, -2.463, 1.015)
H20: at (0.093, 0.394, 1.786); force (-0.202, -2.550, -0.248)
H21: at (-0.294, -1.175, -1.925); force (-1.645, 0.299, -0.671)
H22: at (1.333, -3.045, -2.486); force (-1.223, -1.477, -1.619)
H23: at (3.778, -3.688, -2.637); force (0.232, 1.721, 1.847)
H24: at (4.589, -0.665, 0.310); force (-1.370, -0.155, -0.619)
H25: at (2.255, 0.051, 0.365); force (0.695, -0.823, -0.568)
H26: at (-2.596, -0.923, 0.520); force (-3.233, -3.365, 2.742)
H27: at (-2.147, -0.509, -1.139); force (-1.160, -0.977, -2.707)
H28: at (-0.822, 1.889, -1.077); force (-0.922, 0.999, 1.438)
H29: at (-1.315, 4.111, -0.401); force (2.859, 4.199, -2.291)
H30: at (-2.978, 4.817, 1.418); force (-0.477, -0.989, 0.312)
H31: at (-4.268, 2.713, 2.472); force (2.190, 0.543, -2.457)
H32: at (-3.752, 0.473, 1.735); force (0.013, 2.229, -0.809)

Bond to hydrogen, length, relaxed length, force on H away from its neighbour:
C1–H18 1.057 1.091 1.037
C1–H19 0.977 1.087 5.127
C1–H20 1.199 1.092 -2.545
C3–H21 1.054 1.086 1.071
C5–H22 1.022 1.082 2.445
C6–H23 1.168 1.080 -2.415
C9–H24 1.139 1.081 -1.394
C10–H25 1.124 1.080 -1.169
C11–H26 0.974 1.093 5.274
C11–H27 1.015 1.092 2.857
C13–H28 1.163 1.083 -1.868
C14–H29 0.968 1.082 5.536
C15–H30 1.099 1.080 -0.852
C16–H31 1.287 1.081 -3.284
C17–H32 1.159 1.083 -2.174

C[C@H](CO)CC1CCC1

Energy above the relaxed shape: 1.714 eV

C1: at (-1.825, 0.806, 1.235); force (-0.165, 1.514, -1.197)
C2: at (-0.637, -0.122, 1.236); force (2.089, 1.965, 2.500)
C3: at (-0.141, -0.214, 2.705); force (2.906, 3.456, -1.131)
O4: at (1.031, -1.045, 2.770); force (-1.439, -0.020, -1.962)
C5: at (0.538, 0.432, 0.388); force (-3.803, -3.249, -1.964)
C6: at (0.113, 0.285, -1.071); force (1.445, 1.292, -1.214)
C7: at (1.299, 0.553, -2.129); force (-8.486, 1.759, -3.417)
C8: at (0.557, -0.555, -3.013); force (4.064, -2.017, 0.868)
C9: at (-0.025, -1.096, -1.741); force (-3.953, 0.451, 0.584)
H10: at (-2.255, 0.915, 0.218); force (-0.001, -0.378, 0.619)
H11: at (-1.607, 1.876, 1.509); force (0.346, -1.062, -0.027)
H12: at (-2.577, 0.488, 1.924); force (-0.673, -0.362, 0.295)
H13: at (-0.888, -1.108, 1.004); force (-0.526, -1.521, -1.004)
H14: at (-0.903, -0.464, 3.375); force (-1.101, -0.777, 1.112)
H15: at (0.232, 0.909, 2.972); force (-1.038, -2.258, -0.331)
H16: at (1.330, -1.107, 3.643); force (0.470, -0.033, 1.843)
H17: at (0.689, 1.410, 0.575); force (0.625, 3.250, 0.950)
H18: at (1.403, -0.136, 0.489); force (1.523, -0.923, 0.592)
H19: at (-0.754, 0.940, -1.377); force (0.882, -0.633, 0.490)
H20: at (1.254, 1.508, -2.673); force (0.292, -0.005, 0.581)
H21: at (2.185, 0.344, -1.852); force (6.124, -1.760, 2.128)
H22: at (1.258, -1.315, -3.514); force (-1.006, 1.185, 0.342)
H23: at (-0.135, -0.205, -3.699); force (-1.185, 0.912, -1.115)
H24: at (-1.138, -1.452, -1.782); force (2.029, 0.144, 0.097)
H25: at (0.594, -1.793, -1.241); force (0.581, -0.930, 0.359)

Bond to hydrogen, length, relaxed length, force on H away from its neighbour:
C1–H10 1.110 1.087 -0.604
C1–H11 1.126 1.092 -0.949
C1–H12 1.068 1.091 0.772
C2–H13 1.044 1.095 1.787
C3–H14 1.045 1.094 1.702
C3–H15 1.213 1.097 -2.482
O4–H16 0.925 0.957 1.894
C5–H17 1.007 1.097 3.426
C5–H18 1.040 1.092 1.829
C6–H19 1.129 1.092 -1.178
C7–H20 1.100 1.088 -0.304
C7–H21 0.952 1.091 6.708
C8–H22 1.149 1.087 -1.547
C8–H23 1.035 1.089 1.839
C9–H24 1.169 1.089 -1.979
C9–H25 1.058 1.091 1.122